Calculated enthalpies of isomers (isolated molecules, 298.15 K)

C12H19N (±0.02 eV)

isomer,ΔH relative to the lowest isomer listed (eV)
CN(CC(C)(C)C)c1ccccc1,0.271
CC(C)C1CCc2c[nH]cc2CC1,0.000
c1cc(CCCC2CCCC2)c[nH]1,0.258
C=C[C@H]1CCC[C@H]2[C@@H]3CNCC[C@]123,1.490

C13H11N7O4 (±0.04 eV)

isomer,ΔH relative to the lowest isomer listed (eV)
N#Cc1nncn1C(=O)[C@H](C(=O)O)C(=O)[C@H]1CCc2[nH]nnc2C1,0.000
NC(=O)N(C(=O)COCc1cnc2ccccc2n1)c1nnno1,0.395

C13H15N (±0.01 eV)

isomer,ΔH relative to the lowest isomer listed (eV)
C#C/C=C\N(C)CCc1ccccc1,0.052
C#C/C=C/N(C)CCc1ccccc1,0.000

C7H13NO2 (±0.009 eV)

isomer,ΔH relative to the lowest isomer listed (eV)
C/N=C(/CCOC)[C@H]1CO1,0.000
C/N=C(\CCOC)[C@H]1CO1,0.032

C6H10OS (±0.008 eV)

isomer,ΔH relative to the lowest isomer listed (eV)
CSC/C=C\CC=O,0.065
CSC/C=C/CC=O,0.000

C12H14BrF3 (±0.03 eV)

isomer,ΔH relative to the lowest isomer listed (eV)
CC(C)[C@H](Br)Cc1ccc(C(F)(F)F)cc1,0.012
CC[C@H](Br)CCc1ccc(C(F)(F)F)cc1,0.000

C2H2O4 (±0.007 eV)

isomer,ΔH relative to the lowest isomer listed (eV)
O=C(O)/C=[O+]/[O-],0.185
O=C(O)/C=[O+]\[O-],0.000

C7H11FO (±0.008 eV)

isomer,ΔH relative to the lowest isomer listed (eV)
CC(=O)[C@H]1CC[C@H](F)C1,0.000
CC(=O)[C@H]1CC[C@@H](F)C1,0.052